Distorted molecules, calculated positions (bohr) and forces (hartree/bohr, ±0.00018). Atoms in the order of the SMILES, hydrogens last

O=C1NC(=O)[C@H](S)N1

Energy above the relaxed shape: 0.0154 hartree

atom,x (bohr),y (bohr),z (bohr),Fx (hartree/bohr),Fy (hartree/bohr),Fz (hartree/bohr)
O1,1.182,-0.120,-4.821,-0.0063,0.0000,-0.0024
C2,0.571,-0.370,-2.648,0.0407,0.0000,0.0124
N3,-1.757,-0.476,-1.616,-0.1239,0.0014,-0.0965
C4,-2.036,-0.658,0.856,0.0227,-0.0011,0.0420
O5,-3.897,-0.884,2.136,-0.0048,0.0001,-0.0049
C6,0.710,-0.492,1.765,0.0046,-0.0009,0.0089
S7,1.289,2.315,3.639,0.0003,0.0002,0.0000
N8,2.103,-0.639,-0.570,0.0160,0.0001,0.0008
H9,-3.417,-0.491,-2.882,0.0492,0.0006,0.0378
H10,1.108,-2.066,3.029,0.0009,0.0001,0.0003
H11,0.389,3.948,1.926,0.0000,0.0000,0.0002
H12,3.908,-0.065,-0.700,0.0007,-0.0003,0.0015

N#Cc1ccc(-c2cccc(C(F)F)c2)cc1

Energy above the relaxed shape: 0.0253 hartree

atom,x (bohr),y (bohr),z (bohr),Fx (hartree/bohr),Fy (hartree/bohr),Fz (hartree/bohr)
N1,-2.873,-6.346,9.732,0.0001,-0.0003,0.0017
C2,-2.465,-5.203,7.911,-0.0030,-0.0040,-0.0019
C3,-1.960,-3.790,5.655,0.0244,0.0301,0.0271
C4,-0.420,-1.516,5.987,-0.0775,-0.0675,-0.1953
C5,-0.018,-0.241,3.582,0.0056,-0.0044,0.0487
C6,-0.961,-1.048,1.250,-0.0009,-0.0038,0.0083
C7,-0.422,0.397,-1.078,0.0001,0.0009,0.0000
C8,-2.265,0.686,-2.947,0.0000,-0.0003,0.0004
C9,-1.754,2.060,-5.124,0.0000,-0.0001,-0.0002
C10,0.603,3.160,-5.476,0.0002,0.0000,0.0005
C11,2.448,2.884,-3.621,0.0001,0.0002,-0.0004
C12,5.032,3.986,-4.024,-0.0002,-0.0003,-0.0003
F13,6.139,4.538,-1.775,0.0000,0.0002,0.0000
F14,4.876,6.170,-5.362,0.0000,0.0000,0.0002
C15,1.942,1.508,-1.444,0.0007,-0.0001,0.0006
C16,-2.417,-3.250,1.164,0.0000,0.0002,-0.0001
C17,-2.918,-4.618,3.342,0.0048,0.0069,0.0014
H18,0.218,-0.952,7.569,0.0453,0.0400,0.1128
H19,1.078,1.480,3.687,0.0004,0.0018,-0.0042
H20,-4.120,-0.127,-2.671,0.0002,0.0002,0.0000
H21,-3.206,2.292,-6.542,0.0001,0.0000,0.0001
H22,1.002,4.248,-7.156,-0.0001,0.0000,-0.0001
H23,6.306,2.730,-5.045,0.0000,0.0000,0.0001
H24,3.401,1.286,-0.030,-0.0003,0.0001,-0.0003
H25,-3.127,-3.922,-0.630,-0.0001,-0.0002,-0.0004
H26,-4.028,-6.329,3.260,0.0005,0.0004,0.0013